Electron affinities of radicals, calculated (isolated molecules, 298.15 K, from a machine-learned potential, ±0.6 kcal/mol)

radical: anion | electron affinity (kcal/mol)
[CH2]C(=O)c1cc(C(C)=O)cc(C2CC2)c1: [CH2-]C(=O)c1cc(C(C)=O)cc(C2CC2)c1 | 53.4